## Reaction thermochemistry, computed (isolated molecules, 298.15 K, ±2 to 5 kJ/mol)

reaction	type	heat of reaction (kJ/mol)	ΔG (kJ/mol)	log10 K
CC(=O)C1(Sc2cnc(N(C)C)c3cn[nH]c23)CCCN1 + nitric acid (O[N+](=O)[O-]) → CC(=O)C1(Sc2cnc(N(C)C)c3c([N+](=O)[O-])n[nH]c23)CCCN1 + water (O)	nitration of the aromatic ring with nitric acid	-94	-84	14.6
CC(=O)C1(Sc2cnc(N(C)C)c3cn[nH]c23)CCCN1 + water (O) → CN(C)c1ncc(SC2(C(C)(O)O)CCCN2)c2[nH]ncc12	hydration of the carbonyl group	-35	17	-2.9
CC(=O)C1(Sc2cnc(N(C)C)c3cn[nH]c23)CCCN1 + hydrogen cyanide (C#N) → CN(C)c1ncc(SC2(C(C)(O)C#N)CCCN2)c2[nH]ncc12	addition of hydrogen cyanide to the carbonyl group	-39	10	-1.8
CC(=O)C1(Sc2cnc(N(C)C)c3cn[nH]c23)CCCN1 + chlorine (ClCl) → CC(=O)C1(Sc2cnc(N(C)C)c3c(Cl)n[nH]c23)CCCN1 + hydrogen chloride (Cl)	chlorination of the aromatic ring	-107	-102	17.9
CC(=O)C1(Sc2cnc(N(C)C)c3cn[nH]c23)CCCN1 + hydrogen ([H][H]) → CC(O)C1(Sc2cnc(N(C)C)c3cn[nH]c23)CCCN1	hydrogenation of the C=O bond	-60	-23	4.0
CC(=O)C1(Sc2cnc(N(C)C)c3cn[nH]c23)CCCN1 + chlorine (ClCl) → CC(=O)C1(Sc2c(Cl)nc(N(C)C)c3cn[nH]c23)CCCN1 + hydrogen chloride (Cl)	chlorination of the aromatic ring	-126	-125	21.9
CC(=O)C1(Sc2cnc(N(C)C)c3cn[nH]c23)CCCN1 + hydrogen peroxide (OO) → CC(=O)C1(S(=O)c2cnc(N(C)C)c3cn[nH]c23)CCCN1 + water (O)	oxidation of the sulfur atom with hydrogen peroxide	-214	-208	36.5
CC(=O)C12CCCCC1C2 + methane (C) → ethane (CC) + O=CC12CCCCC1C2	exchange of groups with methane	34	30	-5.3
CC(=O)C12CCCCC1C2 + water (O) → CC(O)(O)C12CCCCC1C2	hydration of the carbonyl group	-16	34	-5.9
CC(=O)C12CCCCC1C2 + hydrogen ([H][H]) → CC(=O)C1CCCCC1C	opening of the three-membered ring with hydrogen	-152	-120	21.0
CC(=O)C12CCCCC1C2 + methylamine (CN) → CN=C(C)C12CCCCC1C2 + water (O)	imine formation with methylamine	7	11	-1.9
CC(=O)C12CCCCC1C2 + chlorine (ClCl) → CC(=O)C12CC(Cl)CCC1C2 + hydrogen chloride (Cl)	chlorination of a saturated carbon	-135	-131	23.0
CC(=O)C12CCCCC1C2 + chlorine (ClCl) → CC(=O)C12CCCC(Cl)C1C2 + hydrogen chloride (Cl)	chlorination of a saturated carbon	-132	-129	22.6
CC(=O)C12CCCCC1C2 + hydroxylamine (NO) → CC(=NO)C12CCCCC1C2 + water (O)	oxime formation	-37	-32	5.6
CC(=O)C12CCCCC1C2 + hydrogen ([H][H]) → CC(=O)C1CCCCCC1	opening of the three-membered ring with hydrogen	-117	-84	14.7
CC(=O)C12CSCOC1CCC(CNc1cnncc1Cl)C2 + nitric acid (O[N+](=O)[O-]) → CC(=O)C12CSCOC1CCC(CNc1cnnc([N+](=O)[O-])c1Cl)C2 + water (O)	nitration of the aromatic ring with nitric acid	-93	-85	14.9
CC(=O)C12CSCOC1CCC(CNc1cnncc1Cl)C2 + hydrogen cyanide (C#N) → CC(O)(C#N)C12CSCOC1CCC(CNc1cnncc1Cl)C2	addition of hydrogen cyanide to the carbonyl group	-23	29	-5.0
CC(=O)C12CSCOC1CCC(CNc1cnncc1Cl)C2 + water (O) → CC(O)(O)C12CSCOC1CCC(CNc1cnncc1Cl)C2	hydration of the carbonyl group	-8	45	-7.8
CC(=O)C12CSCOC1CCC(CNc1cnncc1Cl)C2 + hydrogen peroxide (OO) → CC(=O)C12CC(CNc3cnncc3Cl)CCC1OCS(=O)C2 + water (O)	oxidation of the sulfur atom with hydrogen peroxide	-200	-192	33.6
CC(=O)C12CSCOC1CCC(CNc1cnncc1Cl)C2 + methane (C) → CC(=O)C12CSCOC1CCC(C)C2 + CNc1cnncc1Cl	exchange of groups with methane	24	9	-1.6
CC(=O)C12CSCOC1CCC(CNc1cnncc1Cl)C2 + hydrogen ([H][H]) → CC(O)C12CSCOC1CCC(CNc1cnncc1Cl)C2	hydrogenation of the C=O bond	-54	-15	2.7
CC(=O)C12CSCOC1CCC(CNc1cnncc1Cl)C2 + chlorine (ClCl) → CC(=O)C12CSCOC1CCC(CNc1c(Cl)cnnc1Cl)C2 + hydrogen chloride (Cl)	chlorination of the aromatic ring	-119	-111	19.5
CC(=O)C12CSCOC1CCC(CNc1cnncc1Cl)C2 + methane (C) → CC12CSCOC1CCC(CNc1cnncc1Cl)C2 + acetaldehyde (CC=O)	exchange of groups with methane	27	17	-3.0
CC(=O)C1C(Br)C1CO + hydrogen cyanide (C#N) → CC(O)(C#N)C1C(Br)C1CO	addition of hydrogen cyanide to the carbonyl group	-34	13	-2.3
CC(=O)C1C(Br)C1CO + hydrogen chloride (Cl) → CC(=O)C1C(Cl)C1CO + hydrogen bromide (Br)	exchange of bromine for chlorine	12	11	-1.9
CC(=O)C1C(Br)C1CO → CC(=O)C1C(Br)C1C=O + hydrogen ([H][H])	loss of hydrogen from the alcohol	79	42	-7.3
CC(=O)C1C(Br)C1CO + ammonia (N) → CC(=O)C1C(N)C1CO + hydrogen bromide (Br)	exchange of bromine for amino	0	5	-0.9
CC(=O)C1C(Br)C1CO + chlorine (ClCl) → CC(=O)C1C(Br)C1C(O)Cl + hydrogen chloride (Cl)	chlorination of a saturated carbon	-144	-137	24.1
CC(=O)C1C(Br)C1CO + methane (C) → CC(=O)C1C(C)C1Br + methanol (CO)	exchange of groups with methane	25	15	-2.7
CC(=O)C1C(Br)C1CO + chlorine (ClCl) → CC(=O)C1C(Br)C1(Cl)CO + hydrogen chloride (Cl)	chlorination of a saturated carbon	-111	-106	18.5
CC(=O)C1C(Br)C1CO + hydrogen ([H][H]) → CC(O)C1C(Br)C1CO	hydrogenation of the C=O bond	-53	-13	2.3